Calculated bond dissociation enthalpies (gas phase, 298.15 K, some bonds left out, ±1.6 kJ/mol)

CBSC:

| bond | radicals formed | bond dissociation enthalpy (kJ/mol) |
| --- | --- | --- |
| C-B | methyl radical ([CH3]) + [BH]SC | 425.2 |
| B-S | [BH]C + C[S] | 455.8 |
| C-S | CB[S] + methyl radical ([CH3]) | 295.6 |
| C-H | [CH2]BSC + hydrogen atom ([H]) | 398.4 |
| B-H | C[B]SC + hydrogen atom ([H]) | 430.0 |
| C-H | [CH2]SBC + hydrogen atom ([H]) | 399.4 |

CB[N+](=O)[O-]:

| bond | radicals formed | bond dissociation enthalpy (kJ/mol) |
| --- | --- | --- |
| C-H | [CH2]B[N+](=O)[O-] + hydrogen atom ([H]) | 400.0 |
| B-N | [BH]C + O=[N+][O-] | 360.7 |